# Reaction enthalpies from bond strengths, computed (gas phase, 298.15 K, bond dissociation enthalpies in kJ/mol, ±2 kJ/mol)

O=C(C1CO1)C1CO1 + bromine (BrBr) → O=C(Br)C1CO1 + bromooxirane (BrC1CO1): ΔH -36.1 kJ/mol
  broken: C-C in O=C(C1CO1)C1CO1 371.5, Br-Br in bromine (BrBr) 192.5
  formed: C-Br in O=C(Br)C1CO1 289.5, C-Br in bromooxirane (BrC1CO1) 310.6